Bonds broken and formed, calculated (isolated molecules, 298.15 K, bond dissociation enthalpies in kcal/mol, ±0.5 kcal/mol)

COC(=O)CC(=O)C=CS + chloromethane (CCl) → methane (C) + O=C(C=CS)CC(=O)OCCl: ΔH -2.3 kcal/mol
  broken: H-C in COC(=O)CC(=O)C=CS 99.8, C-Cl in chloromethane (CCl) 83.6
  formed: H-C in methane (C) 104.7, C-Cl in O=C(C=CS)CC(=O)OCCl 81.0